**Calculated geometry (isolated molecules, Å, at the energy minimum)**

47
C16H23BN2O4S
H 1.52 -0.37 -1.39
H 2.46 -0.31 1.11
C -1.29 1.90 -1.10
H -2.03 -0.49 0.13
O -0.93 4.04 -2.51
H -0.82 -2.05 1.38
O -3.12 3.40 -1.98
H 1.28 -2.71 -5.05
C 0.69 0.62 0.32
H -2.01 1.66 -0.31
H -0.28 -3.29 -4.45
C 1.36 1.59 4.42
O 1.20 -0.46 -3.72
H 0.29 -2.11 4.51
C 0.84 1.05 5.58
B -1.78 3.18 -1.88
C 0.28 -2.41 -4.75
H 0.03 -0.70 6.53
H -2.18 0.54 -2.52
H -2.39 -1.78 -0.99
H -0.04 0.40 1.10
C -1.57 -1.24 -0.51
C -0.64 -2.17 0.31
H 1.15 -2.46 -0.64
C 0.59 -1.07 4.49
H -0.53 1.03 -2.92
H -1.15 -2.27 -2.70
H -0.79 -3.22 0.07
S 0.31 2.26 -0.35
H 2.76 1.25 0.33
C 0.40 -1.38 -3.66
H -0.01 3.81 -2.39
N 0.75 -1.78 -0.01
C 1.51 0.79 3.28
C 0.44 -0.28 5.62
C 0.67 -0.49 -0.72
C 1.12 -0.55 3.31
O 2.06 1.41 2.20
H 1.22 -1.18 2.44
C 2.07 0.70 0.97
N -0.47 -1.53 -2.62
H 1.67 2.62 4.36
C -0.65 -0.57 -1.52
C -1.19 0.74 -2.10
H -3.32 4.17 -2.51
H -0.20 -1.96 -5.61
H 0.73 1.68 6.45
SMILES: CC(=O)N[C@@]12CCN[C@@H]1[C@@H](COc1ccccc1)S[C@@H](B(O)O)C2

47
C16H23BN2O4S
H -3.62 0.86 3.30
H -4.66 0.01 5.39
C -3.90 -0.57 4.89
H 5.66 1.00 -2.52
O -1.84 -0.28 1.94
H -2.20 -3.48 5.17
H 2.86 0.28 -0.57
C -2.52 -2.53 4.77
H -1.27 0.06 -0.51
H 1.60 2.63 -0.97
H -1.05 4.81 -2.33
H -0.18 -2.75 -3.40
C -1.93 -2.06 3.59
C -0.79 -0.98 1.28
H 1.42 -1.30 -0.09
S 0.40 1.37 0.64
H -1.18 -2.65 3.10
N 2.67 0.17 -1.55
H 1.11 -0.45 -4.06
O -1.46 3.61 -0.28
H 0.05 -1.11 1.97
C 0.63 -0.96 -0.76
C -0.10 -1.82 -2.83
C 1.28 -0.10 -1.91
C 4.86 1.17 -1.80
C 1.15 -1.02 -3.14
C 3.55 0.74 -2.42
O 3.31 0.90 -3.60
H 4.82 2.24 -1.59
H 0.57 -2.93 -1.26
H -1.40 3.01 0.47
H -0.51 0.97 -2.40
C 0.52 1.21 -2.15
C -2.34 -0.84 3.07
C -3.33 -0.09 3.72
H 2.02 -1.68 -3.18
B -0.47 3.37 -1.17
H -1.14 -1.96 0.94
H 5.08 0.64 -0.87
H -3.94 -2.17 6.33
H -1.00 -1.24 -3.02
C -0.37 -0.17 0.08
C -3.50 -1.80 5.42
N -0.03 -2.12 -1.39
C 0.59 2.20 -0.99
O -0.37 4.13 -2.29
H 0.95 1.69 -3.03
SMILES: CC(=O)N[C@@]12CCN[C@@H]1[C@@H](COc1ccccc1)S[C@H](B(O)O)C2

23
C10H12S
H -1.84 -3.11 0.62
C -1.60 -1.19 -1.13
H 0.78 -2.44 2.07
H -0.18 1.55 -2.54
C 0.60 0.49 -0.84
H 0.11 3.71 1.73
C 1.77 1.42 -0.67
C 0.40 -0.56 0.04
H 1.15 2.32 2.07
C -0.93 -2.55 0.81
H -2.12 0.03 -2.81
H 1.12 -0.72 0.83
H 2.32 1.53 -1.60
C -0.14 -2.95 1.82
H 2.46 1.02 0.08
H -0.38 2.09 1.19
C -0.69 -1.42 -0.09
C -1.41 -0.13 -2.02
C -0.32 0.71 -1.87
H -0.42 -3.80 2.43
H -2.45 -1.85 -1.24
C 0.46 2.76 1.34
S 1.30 3.10 -0.21
SMILES: C=Cc1cccc(CSC)c1

36
C12H16ClN5O2
C 1.16 -0.69 2.19
H 2.59 1.84 1.74
C -4.01 -1.37 0.03
H -0.59 -2.54 -3.02
H 2.68 3.07 -0.24
H -4.55 -1.44 -0.91
H -3.82 -2.37 0.40
N 1.22 -1.96 1.90
H 0.91 1.99 1.29
H -2.87 0.38 -0.54
C -2.71 -0.63 -0.17
C 2.27 2.06 -0.38
C -0.91 -0.83 -1.73
N 0.86 -1.09 -3.28
H 0.29 -1.01 4.09
N -0.49 0.36 -1.34
C 1.28 0.09 -2.87
N 2.10 -0.79 0.18
O 1.80 -2.04 0.66
C 1.14 2.16 -1.40
H -0.31 0.42 3.26
C 0.58 -0.18 3.46
H 1.30 0.44 3.99
O -2.03 -1.37 -1.22
H 1.49 2.75 -2.26
Cl 2.73 0.70 -3.61
H 3.08 1.45 -0.78
C 1.85 1.53 0.99
C -0.23 -1.57 -2.71
H 0.29 2.69 -0.96
C 1.71 0.05 1.10
C 0.63 0.84 -1.90
N -1.96 -0.55 1.04
H -4.62 -0.84 0.75
H -1.10 -0.06 0.87
H -1.74 -1.48 1.39
SMILES: Cc1nonc1CCCc1nc(O[C@@H](C)N)cnc1Cl

29
C10H17BrO
H 1.34 -0.62 -2.39
C -2.01 -0.08 0.76
H 3.06 -1.90 1.27
H 2.98 -0.21 0.77
H 1.30 -2.43 -0.50
C -0.43 1.40 -1.18
C 2.39 -1.13 0.85
O 0.29 0.01 1.42
C -1.86 1.78 -0.87
H 0.23 1.96 -0.52
H -1.56 1.97 1.24
C -2.21 1.42 0.56
H -0.83 -0.66 -1.66
H 2.84 -1.86 -1.10
H -2.70 -0.63 0.10
H -3.24 1.70 0.78
C -0.18 -0.10 -0.98
H 1.67 -0.52 2.78
H -2.24 -0.36 1.78
C 1.95 -1.55 -0.55
C -0.59 -0.53 0.43
C 1.28 -0.41 -1.32
H 0.78 -1.87 2.08
C 1.27 -0.92 1.85
Br -2.11 3.70 -1.16
H -0.56 -1.62 0.49
H -2.55 1.31 -1.57
H -0.18 1.68 -2.21
H 1.88 0.49 -1.16
SMILES: Br[C@@H]1CC[C@@H]2OCCCC[C@@H]2C1

29
C10H17BrO
H -0.23 -2.04 0.67
H 1.26 -0.13 3.58
C 0.74 1.55 -1.27
C -0.43 -0.78 2.43
H -0.82 0.23 2.60
H 0.27 2.40 -0.78
C 1.07 -0.79 2.73
H 0.55 0.41 -3.09
H -0.93 -1.43 3.14
C -1.42 -0.41 -1.32
C -1.39 0.76 -2.28
H 0.01 2.08 -3.24
H -1.21 0.83 0.43
C 0.72 0.37 -0.32
H 1.22 -0.48 -0.81
H 1.38 -1.79 3.03
C 1.96 -0.38 1.57
H -0.93 -1.27 -1.78
H -1.98 1.59 -1.89
C 0.02 1.22 -2.57
O 1.46 0.73 0.83
H -1.86 -1.53 1.01
C -0.71 -0.05 -0.01
C -0.82 -1.19 1.01
Br -2.30 0.28 -3.94
H 1.78 1.83 -1.47
H -2.45 -0.70 -1.11
H 2.94 -0.10 1.94
H 2.10 -1.22 0.88
SMILES: Br[C@@H]1CC[C@H]2OCCCC[C@@H]2C1